# Proton affinities (calculated, gas phase, 298.15 K, machine-learned potential, ±2 kJ/mol)

## CS(=O)C(=O)CCC(=O)[Si](C)(C)C

ion formed: atom | proton affinity (kJ/mol)
CS(=[OH+])C(=O)CCC(=O)[Si](C)(C)C: O | 933
CS(=O)C(=O)CCC(=[OH+])[Si](C)(C)C: O | 894

## CS(=O)C(=O)CCC(=O)c1ccc(N)cc1

CS(=[OH+])C(=O)CCC(=O)c1ccc(N)cc1: O | 958
CS(=O)C(=O)CCC(=[OH+])c1ccc(N)cc1: O | 927
CS(=O)C(=O)CCC(=O)c1ccc([NH3+])cc1: N | 858